**Bonds broken and formed (computed, isolated molecules, 298.15 K, bond dissociation enthalpies in kJ/mol, ±2 kJ/mol)**

SN1CCNCC1 + C → CS + C1CNCCN1
Broken: S-N in SN1CCNCC1 252, C-H in C 438
Formed: S-C in CS 311, N-H in C1CNCCN1 395
ΔH = 690 - 706 = -16 kJ/mol

CC(=O)c1cccc(C(=O)OC[N+](=O)[O-])c1 + OO → CC(=O)O + O=C(OC[N+](=O)[O-])c1cccc(O)c1
Broken: C-C in CC(=O)c1cccc(C(=O)OC[N+](=O)[O-])c1 410, O-O in OO 210
Formed: C-O in CC(=O)O 457, C-O in O=C(OC[N+](=O)[O-])c1cccc(O)c1 469
ΔH = 620 - 926 = -306 kJ/mol